Distorted molecules: computed positions (Å) and forces (kcal/mol/Å, ±0.2); atoms in the order of the SMILES, hydrogens last

CC(=O)O[C@H](CN)Cc1ccc(N)cc1

Energy above the relaxed shape: 102.2 kcal/mol

{"atoms": ["C", "C", "O", "O", "C", "C", "N", "C", "C", "C", "C", "C", "N", "C", "C", "H", "H", "H", "H", "H", "H", "H", "H", "H", "H", "H", "H", "H", "H", "H", "H"],
 "positions": [[3.035, -0.669, 0.435], [1.747, -1.313, -0.132], [1.324, -2.361, 0.198], [1.193, -0.558, -1.055], [-0.027, -0.709, -1.65], [0.211, -1.0, -3.039], [1.044, -2.291, -3.337], [-0.923, 0.536, -1.375], [-1.047, 0.837, -0.009], [-2.104, 0.19, 0.799], [-2.025, 0.343, 2.117], [-1.347, 1.323, 2.815], [-1.514, 1.584, 4.155], [-0.379, 2.027, 2.009], [-0.138, 1.64, 0.592], [2.657, 0.124, 1.105], [3.599, -0.299, -0.27], [3.522, -1.486, 1.054], [-0.404, -1.696, -1.129], [0.61, -0.101, -3.646], [-0.887, -1.134, -3.509], [2.033, -2.032, -3.231], [0.593, -2.987, -3.054], [-1.939, 0.38, -2.034], [-0.448, 1.282, -1.97], [-2.754, -0.538, 0.216], [-3.073, -0.071, 2.646], [-1.084, 2.329, 4.448], [-2.312, 1.389, 4.573], [0.295, 2.699, 2.431], [0.469, 2.296, -0.018]],
 "forces": [[-91.7, -73.2, 102.2], [36.8, 22.1, 3.6], [-20.8, -47.2, 20.1], [56.1, 72.3, 1.5], [-48.5, -68.7, 66.9], [-31.8, -30.9, -115.6], [74.1, 263.5, -76.5], [-33.6, -52.5, -118.3], [-56.2, -26.6, 61.1], [60.7, -7.2, -101.2], [-143.3, -29.7, 78.8], [62.4, 34.1, -43.9], [36.9, -84.0, -93.3], [-19.3, -65.2, -34.1], [-33.0, 51.2, 77.0], [10.0, -5.3, -5.2], [69.6, 44.1, -83.2], [-9.2, 28.4, -19.3], [-5.1, 41.2, -23.8], [-3.9, -33.8, 25.9], [54.4, -0.2, 17.2], [-25.4, -32.1, 9.9], [-79.6, -173.9, 78.8], [47.5, 2.2, 46.5], [12.2, 25.2, -2.5], [14.1, 25.5, 29.8], [70.7, 14.8, -18.2], [64.2, 112.2, 48.0], [-99.0, -27.3, 45.8], [19.2, 28.8, 18.3], [11.7, -7.5, 3.6]]}

N#C/C=N/O

Energy above the relaxed shape: 29.4 kcal/mol

{"atoms": ["N", "C", "C", "N", "O", "H", "H"],
 "positions": [[0.084, -2.498, -1.123], [0.2, -1.39, -0.829], [0.474, -0.236, -0.192], [-0.683, 0.332, 0.268], [-0.301, 1.576, 0.774], [1.301, 0.377, -0.249], [-1.3, 2.037, 1.149]],
 "forces": [[-7.2, -19.0, -17.6], [14.0, -65.6, -13.4], [-121.0, 82.9, 41.4], [78.6, -7.0, -8.8], [-112.9, 43.3, 38.0], [45.7, 15.5, -0.6], [102.7, -50.1, -39.0]]}